Distorted molecules, calculated forces (eV/Å, ±0.009) and positions (Å). Atoms in the order of the SMILES, hydrogens last

C[S@](=O)[C@@H]1C(=O)NC(=O)[C@@H]1CCl

Energy above the relaxed shape: 0.240 eV

20
forces, positions
C -0.576 1.236 0.005 1.812 -0.459 -2.240
S -0.435 -0.998 -0.738 0.603 -1.179 -1.134
O 0.681 0.308 0.443 -0.574 -1.601 -1.970
C 0.380 0.801 0.754 0.073 0.336 -0.357
C -1.824 -0.164 0.067 1.106 0.934 0.628
O 2.119 0.119 -0.266 2.274 0.989 0.473
N -1.973 -1.244 -1.582 0.414 1.442 1.711
C 0.609 0.486 -0.151 -0.956 1.117 1.701
O 0.368 -0.212 -0.348 -1.765 1.448 2.529
C -0.878 -0.108 1.522 -1.202 0.262 0.442
C 0.658 -1.755 -1.535 -1.695 -1.078 0.956
Cl 0.114 0.063 0.173 -0.476 -1.871 2.002
H -0.084 -0.082 -0.086 2.580 0.037 -1.643
H 0.342 -0.749 -0.338 2.217 -1.247 -2.827
H 0.208 -0.327 0.471 1.304 0.254 -2.921
H 0.156 0.215 -0.413 -0.086 1.066 -1.137
H 0.940 0.861 1.401 0.827 1.903 2.458
H -0.327 0.224 -0.411 -2.040 0.698 -0.068
H -0.456 0.417 0.239 -2.589 -1.026 1.539
H -0.021 0.906 0.793 -1.832 -1.804 0.107

CO/C(CS(C)(=O)=O)=N/CCC(=O)O

Energy above the relaxed shape: 7.352 eV

27
forces, positions
C 2.786 6.059 -3.104 -2.532 -1.678 1.527
O -3.241 -6.668 1.373 -1.268 -1.763 0.610
C -4.195 12.464 5.089 -0.612 -0.836 0.179
C -0.852 -9.318 -3.434 0.404 -0.839 -0.744
S -6.770 4.762 -0.108 -0.112 -0.749 -2.398
C 9.066 -4.513 8.416 1.078 -1.130 -3.386
O -0.439 -1.380 0.509 -1.201 -1.615 -2.684
O 0.973 -0.871 0.217 -0.441 0.662 -2.607
N 1.214 -5.174 -2.392 -1.107 0.465 0.783
C 1.776 0.037 -2.625 -0.413 1.643 0.445
C -3.207 6.062 -2.310 0.288 2.136 1.663
C 10.174 -6.939 -0.956 1.339 1.426 2.124
O -4.173 3.631 2.818 2.118 0.590 1.402
O -5.596 3.586 -1.046 1.821 1.654 3.366
H -1.256 -4.509 0.490 -2.809 -2.616 1.567
H -0.062 -0.047 0.912 -2.154 -1.163 2.377
H 0.664 -0.806 0.484 -3.240 -0.989 0.994
H 5.144 3.760 1.357 1.215 -0.335 -0.688
H 0.006 2.477 0.455 0.695 -2.033 -0.795
H -1.841 -0.425 -0.596 2.078 -0.630 -3.035
H -1.288 2.797 0.032 1.447 -2.321 -3.204
H -1.141 0.768 -9.511 1.121 -1.162 -4.302
H -0.071 -0.184 0.840 0.324 1.508 -0.394
H -0.821 -0.415 0.905 -0.948 2.462 -0.070
H -0.366 0.184 0.642 -0.437 2.317 2.429
H -0.405 -2.320 1.167 0.665 3.242 1.328
H 3.921 -3.018 0.374 2.528 1.153 3.558

CC(=O)OC[C@H](Br)C=O

Energy above the relaxed shape: 0.439 eV

16
forces, positions
C -0.075 -2.334 1.298 1.032 2.017 1.344
C 0.899 0.791 1.729 0.632 1.134 0.153
O -0.254 -0.008 -0.436 0.071 1.502 -0.836
O -0.281 0.211 -0.515 1.011 -0.141 0.399
C 1.019 -1.816 2.661 0.645 -1.043 -0.663
C 1.168 0.174 -3.155 -0.744 -1.582 -0.362
Br -0.097 -0.169 -0.036 -1.027 -2.934 -1.762
C -2.150 0.545 3.526 -1.801 -0.590 -0.590
O 1.063 -0.357 -1.612 -2.533 -0.271 0.359
H 0.801 0.561 -1.381 0.468 1.619 2.265
H -0.138 1.073 -0.296 0.743 3.017 1.185
H -1.005 0.185 -0.412 2.120 1.902 1.588
H 0.017 0.726 -1.770 0.707 -0.551 -1.572
H -0.822 0.716 -0.331 1.403 -1.865 -0.572
H -0.218 -0.726 2.023 -0.812 -2.103 0.522
H 0.072 0.428 -1.294 -1.949 -0.165 -1.546

N#C[C@](O)(Cl)C[N+](=O)[O-]

Energy above the relaxed shape: 0.632 eV

12
forces, positions
N -0.073 -0.030 -0.009 -0.581 -1.972 2.420
C 0.659 -0.171 0.560 -0.612 -1.118 1.643
C 3.959 -0.060 2.219 -0.577 -0.068 0.613
O 0.529 0.793 0.608 -0.491 1.146 1.238
Cl -5.916 -0.461 -3.674 -1.914 -0.205 -0.242
C 0.784 -0.038 0.307 0.598 -0.377 -0.321
N -0.001 0.037 0.081 0.635 0.569 -1.476
O 0.018 -0.014 -0.050 0.460 1.760 -1.229
O -0.002 -0.011 -0.031 0.865 0.106 -2.571
H -0.024 -0.041 0.072 -0.258 1.794 0.555
H 0.002 0.009 0.004 0.523 -1.375 -0.735
H 0.066 -0.013 -0.085 1.532 -0.242 0.220